Conformers, calculated (isolated molecules, atoms numbered as in the SMILES, hydrogens last, machine-learned potential, ±0.1 kcal/mol):

C[S@@](=O)Cc1cccc(Oc2ccccc2)c1

| conformer | shape | relative energy (kcal/mol) |
| --- | --- | --- |
| 1 | C1-S2-C4-C5 -60°; S2-C4-C5-C6 104°; C8-C9-O10-C11 -159°; C9-O10-C11-C12 43° | 0.00 |
| 2 | C1-S2-C4-C5 -54°; S2-C4-C5-C6 107°; C8-C9-O10-C11 150°; C9-O10-C11-C12 133° | 1.13 |
| 3 | C1-S2-C4-C5 -56°; S2-C4-C5-C6 -71°; C8-C9-O10-C11 -48°; C9-O10-C11-C12 149° | 1.19 |
| 4 | C1-S2-C4-C5 -53°; S2-C4-C5-C6 -69°; C8-C9-O10-C11 -131°; C9-O10-C11-C12 30° | 1.20 |
| 5 | C1-S2-C4-C5 66°; S2-C4-C5-C6 71°; C8-C9-O10-C11 39°; C9-O10-C11-C12 42° | 1.35 |

C[S@@](=O)Cc1cccc([Si](C)(C)C)c1

| conformer | shape | relative energy (kcal/mol) |
| --- | --- | --- |
| 1 | C1-S2-C4-C5 -53°; S2-C4-C5-C6 109°; C8-C9-Si10-C11 7° | 0.00 |
| 2 | C1-S2-C4-C5 -54°; S2-C4-C5-C6 -70°; C8-C9-Si10-C11 -157° | 0.41 |
| 3 | C1-S2-C4-C5 67°; S2-C4-C5-C6 71°; C8-C9-Si10-C11 1° | 0.43 |
| 4 | C1-S2-C4-C5 67°; S2-C4-C5-C6 -108°; C8-C9-Si10-C11 -12° | 0.53 |
| 5 | C1-S2-C4-C5 -179°; S2-C4-C5-C6 -106°; C8-C9-Si10-C11 -12° | 0.98 |